**Computed conformers of OB(O)[C@]12CNCC[C@H]1C[C@H](/N=C/c1ncsn1)CN2 (isolated molecules, atoms numbered as in the SMILES, hydrogens last, from a machine-learned potential, ±0.1 kcal/mol)**

| conformer | shape | relative energy (kcal/mol) |
| --- | --- | --- |
| 1 | H21-O1-B2-O3 179°; O1-B2-O3-H22 0°; O1-B2-C4-C5 -89°; C10-C11-N12-C13 120°; N12-C13-C14-N15 0°; B2 on C4 equatorial; N20 on C4 axial; C10 on C9 equatorial; B2 on C4 axial; C5 on C4 equatorial; C8 on C9 axial; N12 on C11 equatorial; hydrogen bond O1-H···N20 2.19 Å | 0.00 |
| 2 | H21-O1-B2-O3 176°; O1-B2-O3-H22 1°; O1-B2-C4-C5 35°; C10-C11-N12-C13 130°; N12-C13-C14-N15 2°; hydrogen bond O1-H···N6 1.90 Å | 4.25 |
| 3 | H21-O1-B2-O3 1°; O1-B2-O3-H22 0°; O1-B2-C4-C5 -86°; C10-C11-N12-C13 115°; N12-C13-C14-N15 1°; B2 on C4 equatorial; N20 on C4 axial; C10 on C9 equatorial; B2 on C4 axial; C5 on C4 equatorial; C8 on C9 axial; N12 on C11 equatorial | 7.38 |
| 4 | H21-O1-B2-O3 0°; O1-B2-O3-H22 1°; O1-B2-C4-C5 -85°; C10-C11-N12-C13 -55°; N12-C13-C14-N15 0°; B2 on C4 equatorial; N20 on C4 axial; C10 on C9 equatorial; B2 on C4 axial; C5 on C4 equatorial; C8 on C9 axial; N12 on C11 equatorial | 10.53 |